# Acidities of CC(C)c1nccc(CN)n1, calculated (isolated molecules, 298.15 K, from a machine-learned potential, ±2 kJ/mol)

| ion formed | atom | deprotonation enthalpy (kJ/mol) |
| --- | --- | --- |
| CC(C)c1nccc(C[NH-])n1 | N | 1605 |